# Conformers (calculated, isolated molecules, atoms numbered as in the SMILES, hydrogens last, from a machine-learned potential, ±0.004 eV)

## O[C@H]1C[C@@H]1C(F)F

| conformer | shape | energy above the lowest (eV) |
| --- | --- | --- |
| 1 | H8-O1-C2-C3 77°; C3-C4-C5-F6 -35° | 0.000 |
| 2 | H8-O1-C2-C3 -150°; C3-C4-C5-F6 -35° | 0.000 |
| 3 | H8-O1-C2-C3 78°; C3-C4-C5-F6 -159° | 0.036 |
| 4 | H8-O1-C2-C3 -45°; C3-C4-C5-F6 83° | 0.119 |

## O[C@H]1C[C@H]1CF

| conformer | shape | energy above the lowest (eV) |
| --- | --- | --- |
| 1 | H7-O1-C2-C3 -139°; C3-C4-C5-F6 144° | 0.000 |
| 2 | H7-O1-C2-C3 72°; C3-C4-C5-F6 -78° | 0.061 |
| 3 | H7-O1-C2-C3 -39°; C3-C4-C5-F6 28° | 0.105 |

## O[C@H]1C[C@@H]1CF

| conformer | shape | energy above the lowest (eV) |
| --- | --- | --- |
| 1 | H7-O1-C2-C3 -147°; C3-C4-C5-F6 -150° | 0.000 |
| 2 | H7-O1-C2-C3 76°; C3-C4-C5-F6 78° | 0.026 |
| 3 | H7-O1-C2-C3 -145°; C3-C4-C5-F6 78° | 0.033 |
| 4 | H7-O1-C2-C3 -150°; C3-C4-C5-F6 -37° | 0.054 |